# Computed heats of reaction (isolated molecules, 298.15 K, ±0.5 to 1 kcal/mol)

reaction,type,reaction enthalpy (kcal/mol),Gibbs energy of reaction (kcal/mol)
CNc1nonc1NN + chlorine (ClCl) ⇌ NNc1nonc1NCCl + hydrogen chloride (Cl),chlorination of a saturated carbon,-29.2,-28.5
CS(=O)(=O)CCC[N+](=O)[O-] + methane (C) ⇌ CCS(C)(=O)=O + CC[N+](=O)[O-],exchange of groups with methane,1.8,-1.1
CS(=O)(=O)CCC[N+](=O)[O-] + 3 hydrogen ([H][H]) ⇌ CS(=O)(=O)CCCN + 2 water (O),reduction of the nitro group with hydrogen,-104.3,-100.7
CS(=O)(=O)CCC[N+](=O)[O-] + methane (C) ⇌ CCCS(C)(=O)=O + nitromethane (C[N+](=O)[O-]),exchange of groups with methane,4.0,0.6
CS(=O)(=O)CCC[N+](=O)[O-] + chlorine (ClCl) ⇌ CS(=O)(=O)CC(Cl)C[N+](=O)[O-] + hydrogen chloride (Cl),chlorination of a saturated carbon,-26.2,-25.4
CS(=O)(=O)CCC[N+](=O)[O-] + chlorine (ClCl) ⇌ CS(=O)(=O)C(Cl)CC[N+](=O)[O-] + hydrogen chloride (Cl),chlorination of a saturated carbon,-26.0,-25.0
COC(=O)c1cc(C(=O)OC)on1 + water (O) ⇌ methanol (CO) + COC(=O)c1cc(C(=O)O)on1,hydrolysis of the C(=O)-O bond,5.6,4.3
COC(=O)c1cc(C(=O)OC)on1 + chlorine (ClCl) ⇌ COC(=O)c1cc(C(=O)OCCl)no1 + hydrogen chloride (Cl),chlorination of a saturated carbon,-27.3,-26.4
COC(=O)c1cc(C(=O)OC)on1 + methane (C) ⇌ COC(=O)c1cc(C)on1 + methyl formate (COC=O),exchange of groups with methane,2.0,-0.5
COC(=O)c1cc(C(=O)OC)on1 + chlorine (ClCl) ⇌ COC(=O)c1cc(C(=O)OCCl)on1 + hydrogen chloride (Cl),chlorination of a saturated carbon,-27.1,-26.2
COC(=O)c1cc(C(=O)OC)on1 + water (O) ⇌ methanol (CO) + COC(=O)c1cc(C(=O)O)no1,hydrolysis of the C(=O)-O bond,5.5,4.4
COC(=O)c1cc(C(=O)OC)on1 + nitric acid (O[N+](=O)[O-]) ⇌ COC(=O)c1noc(C(=O)OC)c1[N+](=O)[O-] + water (O),nitration of the aromatic ring with nitric acid,-15.3,-14.2
COC(=O)c1cc(C(=O)OC)on1 + chlorine (ClCl) ⇌ COC(=O)c1noc(C(=O)OC)c1Cl + hydrogen chloride (Cl),chlorination of the aromatic ring,-20.9,-20.3
COC(=O)c1cc(C(=O)OC)on1 + methane (C) ⇌ COC(=O)c1cc(C)no1 + methyl formate (COC=O),exchange of groups with methane,3.2,0.7
CC(=O)C1CC(Br)CCC1[N+](=O)[O-] + ammonia (N) ⇌ CC(=O)C1CC(N)CCC1[N+](=O)[O-] + hydrogen bromide (Br),exchange of bromine for amino,4.8,5.1
CC(=O)C1CC(Br)CCC1[N+](=O)[O-] + methylamine (CN) ⇌ CN=C(C)C1CC(Br)CCC1[N+](=O)[O-] + water (O),imine formation with methylamine,-1.0,-0.5
CC(=O)C1CC(Br)CCC1[N+](=O)[O-] ⇌ CC(=O)C1CC=CCC1[N+](=O)[O-] + hydrogen bromide (Br),loss of hydrogen bromide,17.9,6.6
CC(=O)C1CC(Br)CCC1[N+](=O)[O-] + hydrogen ([H][H]) ⇌ CC(O)C1CC(Br)CCC1[N+](=O)[O-],hydrogenation of the C=O bond,-13.4,-4.9
CC(=O)C1CC(Br)CCC1[N+](=O)[O-] + chlorine (ClCl) ⇌ CC(=O)C1C(Cl)C(Br)CCC1[N+](=O)[O-] + hydrogen chloride (Cl),chlorination of a saturated carbon,-27.5,-26.6
CC(=O)C1CC(Br)CCC1[N+](=O)[O-] + methanol (CO) ⇌ COC(C)(O)C1CC(Br)CCC1[N+](=O)[O-],addition of methanol to the carbonyl group,-6.4,7.7
CC(=O)C1CC(Br)CCC1[N+](=O)[O-] + hydrogen cyanide (C#N) ⇌ CC(O)(C#N)C1CC(Br)CCC1[N+](=O)[O-],addition of hydrogen cyanide to the carbonyl group,-7.4,4.7
CC(=O)C1CC(Br)CCC1[N+](=O)[O-] + 3 hydrogen ([H][H]) ⇌ CC(=O)C1CC(Br)CCC1N + 2 water (O),reduction of the nitro group with hydrogen,-103.5,-100.5
CSCN(C)C(=O)CCN + water (O) ⇌ CNCSC + NCCC(=O)O,hydrolysis of the C(=O)-N bond,6.3,4.2
CSCN(C)C(=O)CCN + methane (C) ⇌ CCC(=O)N(C)CSC + methylamine (CN),exchange of groups with methane,6.5,3.7
CSCN(C)C(=O)CCN + methane (C) ⇌ CCCN + CSCN(C)C=O,exchange of groups with methane,8.5,5.8
CSCN(C)C(=O)CCN + chlorine (ClCl) ⇌ CSC(Cl)N(C)C(=O)CCN + hydrogen chloride (Cl),chlorination of a saturated carbon,-26.9,-26.5
CSCN(C)C(=O)CCN + chlorine (ClCl) ⇌ CSCN(C)C(=O)C(Cl)CN + hydrogen chloride (Cl),chlorination of a saturated carbon,-28.3,-27.3
CSCN(C)C(=O)CCN + hydrogen peroxide (OO) ⇌ CN(CS(C)=O)C(=O)CCN + water (O),oxidation of the sulfur atom with hydrogen peroxide,-50.5,-49.3
O=CC(CS)c1cccs1 + chlorine (ClCl) ⇌ O=CC(c1cccs1)C(S)Cl + hydrogen chloride (Cl),chlorination of a saturated carbon,-26.0,-25.1
O=CC(CS)c1cccs1 + chlorine (ClCl) ⇌ O=CC(CS)c1sccc1Cl + hydrogen chloride (Cl),chlorination of the aromatic ring,-28.0,-27.3
O=CC(CS)c1cccs1 + hydrogen peroxide (OO) ⇌ O=C(O)C(CS)c1cccs1 + water (O),oxidation of the C(=O)-H group with hydrogen peroxide,-87.7,-86.3
O=CC(CS)c1cccs1 + nitric acid (O[N+](=O)[O-]) ⇌ O=CC(CS)c1cc([N+](=O)[O-])cs1 + water (O),nitration of the aromatic ring with nitric acid,-27.8,-26.4
O=CC(CS)c1cccs1 + water (O) ⇌ OC(O)C(CS)c1cccs1,hydration of the carbonyl group,-8.9,2.7
O=CC(CS)c1cccs1 + methylamine (CN) ⇌ CN=CC(CS)c1cccs1 + water (O),imine formation with methylamine,-5.8,-4.3
O=CC(CS)c1cccs1 + chlorine (ClCl) ⇌ O=CC(Cl)(CS)c1cccs1 + hydrogen chloride (Cl),chlorination of a saturated carbon,-27.4,-26.3
O=CC(CS)c1cccs1 + hydroxylamine (NO) ⇌ ON=CC(CS)c1cccs1 + water (O),oxime formation,-12.8,-11.5
CC(C)(C)C1CCC(S)C1 + chlorine (ClCl) ⇌ CC(C)(C)C1CCC(S)(Cl)C1 + hydrogen chloride (Cl),chlorination of a saturated carbon,-31.2,-30.4
CC(C)(C)C1CCC(S)C1 + methane (C) ⇌ ethane (CC) + CC(C)C1CCC(S)C1,exchange of groups with methane,4.1,2.1
CC(C)(C)C1CCC(S)C1 + methane (C) ⇌ isobutane (CC(C)C) + CC1CCC(S)C1,exchange of groups with methane,3.8,1.4
CC(C)(C)C1CCC(S)C1 + chlorine (ClCl) ⇌ CC(C)(C)C1CCC(S)C1Cl + hydrogen chloride (Cl),chlorination of a saturated carbon,-31.7,-30.7
C=CC(O)COC + methane (C) ⇌ C=CC(C)O + dimethyl ether (COC),exchange of groups with methane,5.8,4.3
C=CC(O)COC + bromine (BrBr) ⇌ COCC(O)C(Br)CBr,addition of bromine to the C=C bond,-29.1,-17.3
C=CC(O)COC + water (O) ⇌ COCC(O)CCO,addition of water to the C=C bond,-10.4,1.2
C=CC(O)COC + hydrogen bromide (Br) ⇌ COCC(O)CCBr,addition of hydrogen bromide to the C=C bond,-18.4,-7.9
C=CC(O)COC ⇌ C=CC=COC + water (O),loss of water,3.1,-7.5
C=CC(O)COC ⇌ C=CC(=O)COC + hydrogen ([H][H]),loss of hydrogen from the alcohol,16.3,7.1
C=CC(O)COC + water (O) ⇌ COCC(O)C(C)O,addition of water to the C=C bond,-14.9,-2.8
C=CC(O)COC + hydrogen chloride (Cl) ⇌ COCC(O)CCCl,addition of hydrogen chloride to the C=C bond,-16.7,-5.9
CC(=O)Nc1cccc(CCCO)c1 + nitric acid (O[N+](=O)[O-]) ⇌ CC(=O)Nc1cc(CCCO)ccc1[N+](=O)[O-] + water (O),nitration of the aromatic ring with nitric acid,-31.6,-29.6
CC(=O)Nc1cccc(CCCO)c1 ⇌ C=CCc1cccc(NC(C)=O)c1 + water (O),loss of water,11.1,-1.2
CC(=O)Nc1cccc(CCCO)c1 + chlorine (ClCl) ⇌ CC(=O)Nc1ccc(Cl)c(CCCO)c1 + hydrogen chloride (Cl),chlorination of the aromatic ring,-29.8,-29.1
CC(=O)Nc1cccc(CCCO)c1 + chlorine (ClCl) ⇌ O=C(CCl)Nc1cccc(CCCO)c1 + hydrogen chloride (Cl),chlorination of a saturated carbon,-25.1,-24.5
CC(=O)Nc1cccc(CCCO)c1 ⇌ CC(=O)Nc1cccc(CCC=O)c1 + hydrogen ([H][H]),loss of hydrogen from the alcohol,18.6,9.1
CC(=O)Nc1cccc(CCCO)c1 + nitric acid (O[N+](=O)[O-]) ⇌ CC(=O)Nc1ccc([N+](=O)[O-])c(CCCO)c1 + water (O),nitration of the aromatic ring with nitric acid,-27.5,-26.1
CC(=O)Nc1cccc(CCCO)c1 + water (O) ⇌ acetic acid (CC(=O)O) + Nc1cccc(CCCO)c1,hydrolysis of the C(=O)-N bond,3.3,1.1
CC(=O)Nc1cccc(CCCO)c1 + chlorine (ClCl) ⇌ CC(=O)Nc1cccc(CC(Cl)CO)c1 + hydrogen chloride (Cl),chlorination of a saturated carbon,-30.9,-30.7
FC(F)(F)c1cc(C2CC2)cc(C(F)(F)F)c1 + chlorine (ClCl) ⇌ FC(F)(F)c1cc(C2CC2)cc(C(F)(F)F)c1Cl + hydrogen chloride (Cl),chlorination of the aromatic ring,-22.6,-21.6
FC(F)(F)c1cc(C2CC2)cc(C(F)(F)F)c1 + hydrogen ([H][H]) ⇌ CC(C)c1cc(C(F)(F)F)cc(C(F)(F)F)c1,opening of the three-membered ring with hydrogen,-36.6,-28.7
FC(F)(F)c1cc(C2CC2)cc(C(F)(F)F)c1 + nitric acid (O[N+](=O)[O-]) ⇌ O=[N+]([O-])c1c(C2CC2)cc(C(F)(F)F)cc1C(F)(F)F + water (O),nitration of the aromatic ring with nitric acid,-20.3,-18.9
FC(F)(F)c1cc(C2CC2)cc(C(F)(F)F)c1 + nitric acid (O[N+](=O)[O-]) ⇌ O=[N+]([O-])c1c(C(F)(F)F)cc(C2CC2)cc1C(F)(F)F + water (O),nitration of the aromatic ring with nitric acid,-16.7,-14.9
FC(F)(F)c1cc(C2CC2)cc(C(F)(F)F)c1 + methane (C) ⇌ Cc1cc(C2CC2)cc(C(F)(F)F)c1 + fluoroform (FC(F)F),exchange of groups with methane,4.2,1.6
FC(F)(F)c1cc(C2CC2)cc(C(F)(F)F)c1 + chlorine (ClCl) ⇌ FC(F)(F)c1cc(C2CC2)c(Cl)c(C(F)(F)F)c1 + hydrogen chloride (Cl),chlorination of the aromatic ring,-25.0,-24.2
FC(F)(F)c1cc(C2CC2)cc(C(F)(F)F)c1 + chlorine (ClCl) ⇌ FC(F)(F)c1cc(C2CC2Cl)cc(C(F)(F)F)c1 + hydrogen chloride (Cl),chlorination of a saturated carbon,-26.4,-25.9
FC(F)(F)c1cc(C2CC2)cc(C(F)(F)F)c1 + hydrogen ([H][H]) ⇌ CCCc1cc(C(F)(F)F)cc(C(F)(F)F)c1,opening of the three-membered ring with hydrogen,-35.7,-28.2
CC(C)C1CCCC1[N+](=O)[O-] + 3 hydrogen ([H][H]) ⇌ CC(C)C1CCCC1N + 2 water (O),reduction of the nitro group with hydrogen,-101.1,-97.7
CC(C)C1CCCC1[N+](=O)[O-] + methane (C) ⇌ ethane (CC) + CCC1CCCC1[N+](=O)[O-],exchange of groups with methane,4.3,3.1
CC(C)C1CCCC1[N+](=O)[O-] + chlorine (ClCl) ⇌ CC(C)C1(Cl)CCCC1[N+](=O)[O-] + hydrogen chloride (Cl),chlorination of a saturated carbon,-30.8,-29.7
CC(C)C1CCCC1[N+](=O)[O-] + chlorine (ClCl) ⇌ CC(C)C1CCC(Cl)C1[N+](=O)[O-] + hydrogen chloride (Cl),chlorination of a saturated carbon,-29.3,-28.4
O=P(O)(O)c1ccc(CO)cc1 + chlorine (ClCl) ⇌ O=P(O)(O)c1ccc(CO)cc1Cl + hydrogen chloride (Cl),chlorination of the aromatic ring,-27.9,-27.3
O=P(O)(O)c1ccc(CO)cc1 + chlorine (ClCl) ⇌ O=P(O)(O)c1ccc(C(O)Cl)cc1 + hydrogen chloride (Cl),chlorination of a saturated carbon,-32.6,-31.7
O=P(O)(O)c1ccc(CO)cc1 + nitric acid (O[N+](=O)[O-]) ⇌ O=[N+]([O-])c1cc(CO)ccc1P(=O)(O)O + water (O),nitration of the aromatic ring with nitric acid,-28.0,-25.8
O=P(O)(O)c1ccc(CO)cc1 + methane (C) ⇌ methanol (CO) + Cc1ccc(P(=O)(O)O)cc1,exchange of groups with methane,4.3,1.8
O=P(O)(O)c1ccc(CO)cc1 ⇌ O=Cc1ccc(P(=O)(O)O)cc1 + hydrogen ([H][H]),loss of hydrogen from the alcohol,15.0,6.6
O=P(O)(O)c1ccc(CO)cc1 + nitric acid (O[N+](=O)[O-]) ⇌ O=[N+]([O-])c1cc(P(=O)(O)O)ccc1CO + water (O),nitration of the aromatic ring with nitric acid,-28.3,-26.0
O=P(O)(O)c1ccc(CO)cc1 + chlorine (ClCl) ⇌ O=P(O)(O)c1ccc(CO)c(Cl)c1 + hydrogen chloride (Cl),chlorination of the aromatic ring,-29.3,-28.5